Relaxed molecules, calculated positions (Å). Atoms in the order of the SMILES, hydrogens last

C#CC[C@@H]1C=C[C@@H](N(C)C)C=C1:

Angles: C1–C2–C3 178°, C2–C3–C4 113°, C3–C4–C5 111°, C3–C4–C12 110°, C5–C4–C12 113°, C4–C5–C6 124°, C5–C6–C7 124°, C6–C7–N8 114°, C6–C7–C11 112°, N8–C7–C11 109°, C7–N8–C9 112°, C7–N8–C10 112°, C9–N8–C10 110°, C7–C11–C12 124°, C4–C12–C11 124°

atom x y z
C1 -3.76 1.71 2.59
C2 -3.41 1.25 1.53
C3 -2.96 0.67 0.27
C4 -1.67 -0.17 0.43
C5 -0.54 0.68 0.91
C6 0.61 0.82 0.25
C7 0.93 0.13 -1.04
N8 2.17 -0.68 -1.01
C9 3.36 0.14 -0.93
C10 2.16 -1.67 0.06
C11 -0.20 -0.73 -1.51
C12 -1.36 -0.86 -0.86
H13 -4.09 2.12 3.51
H14 -3.75 0.04 -0.14
H15 -2.77 1.47 -0.46
H16 -1.90 -0.92 1.19
H17 -0.69 1.21 1.84
H18 1.38 1.47 0.66
H19 1.12 0.89 -1.81
H20 3.36 0.86 -1.75
H21 3.46 0.68 0.02
H22 4.24 -0.50 -1.04
H23 3.01 -2.34 -0.08
H24 1.24 -2.26 0.00
H25 2.22 -1.23 1.06
H26 -0.03 -1.27 -2.44
H27 -2.13 -1.50 -1.27

Fc1ccc(C2=CCC[C@H]2C2CCC2)cc1:

Angles: F1–C2–C3 119°, F1–C2–C16 119°, C3–C2–C16 122°, C2–C3–C4 119°, C3–C4–C5 121°, C4–C5–C6 120°, C4–C5–C15 119°, C6–C5–C15 121°, C5–C6–C7 126°, C5–C6–C10 123°, C7–C6–C10 111°, C6–C7–C8 112°, C7–C8–C9 103°, C8–C9–C10 105°, C6–C10–C9 102°, C6–C10–C11 111°, C9–C10–C11 112°, C10–C11–C12 119°, C10–C11–C14 120°, C12–C11–C14 88°, C11–C12–C13 88°, C12–C13–C14 88°, C11–C14–C13 88°, C5–C15–C16 121°, C2–C16–C15 119°

atom x y z
F1 -0.22 1.14 -5.29
C2 -0.04 1.11 -3.96
C3 -0.76 1.98 -3.17
C4 -0.57 1.95 -1.79
C5 0.33 1.05 -1.21
C6 0.55 1.05 0.25
C7 0.49 2.12 1.05
C8 0.71 1.76 2.49
C9 1.29 0.34 2.40
C10 0.78 -0.22 1.05
C11 -0.51 -1.00 1.20
C12 -0.47 -2.36 1.94
C13 -1.54 -2.87 0.95
C14 -1.11 -1.74 -0.01
C15 1.03 0.17 -2.04
C16 0.85 0.20 -3.42
H17 -1.46 2.67 -3.63
H18 -1.15 2.61 -1.16
H19 0.29 3.13 0.71
H20 -0.23 1.78 3.05
H21 1.39 2.45 3.00
H22 2.38 0.40 2.38
H23 1.01 -0.30 3.24
H24 1.53 -0.87 0.59
H25 -1.27 -0.36 1.65
H26 0.49 -2.86 1.78
H27 -0.71 -2.38 3.00
H28 -2.54 -2.70 1.33
H29 -1.46 -3.90 0.60
H30 -0.32 -2.08 -0.68
H31 -1.87 -1.24 -0.60
H32 1.73 -0.53 -1.62
H33 1.40 -0.47 -4.07

C=CCC[C@](O)(OC)OC(F)(F)F:

Angles: C1–C2–C3 124°, C2–C3–C4 111°, C3–C4–C5 113°, C4–C5–O6 110°, C4–C5–O7 115°, C4–C5–O9 104°, O6–C5–O7 107°, O6–C5–O9 112°, O7–C5–O9 109°, C5–O7–C8 117°, C5–O9–C10 120°, O9–C10–F11 113°, O9–C10–F12 112°, O9–C10–F13 108°, F11–C10–F12 107°, F11–C10–F13 108°, F12–C10–F13 108°

atom x y z
C1 -3.56 1.42 1.08
C2 -2.23 1.41 1.19
C3 -1.30 0.97 0.11
C4 -0.48 -0.24 0.55
C5 0.51 -0.69 -0.51
O6 -0.13 -0.86 -1.71
O7 1.16 -1.88 -0.23
C8 1.90 -1.93 0.98
O9 1.50 0.38 -0.56
C10 2.18 0.61 -1.70
F11 2.57 -0.51 -2.31
F12 1.47 1.31 -2.58
F13 3.26 1.31 -1.40
H14 -4.19 1.75 1.89
H15 -4.05 1.12 0.16
H16 -1.78 1.73 2.13
H17 -1.86 0.73 -0.79
H18 -0.62 1.79 -0.14
H19 0.08 0.00 1.46
H20 -1.13 -1.08 0.75
H21 0.39 -1.49 -2.22
H22 2.46 -2.85 0.95
H23 2.59 -1.09 1.05
H24 1.24 -1.94 1.85

CC(C)CC(=O)C=[N+]=[N-]:

Angles: C1–C2–C3 111°, C1–C2–C4 112°, C3–C2–C4 110°, C2–C4–C5 112°, C4–C5–O6 123°, C4–C5–C7 115°, O6–C5–C7 122°, C5–C7–N8 116°, C7–N8–N9 176°

atom x y z
C1 1.75 0.13 -0.40
C2 0.44 -0.65 -0.47
C3 0.71 -2.14 -0.66
C4 -0.41 -0.44 0.79
C5 -0.78 1.01 0.98
O6 -0.21 1.74 1.78
C7 -1.86 1.49 0.13
N8 -2.16 2.76 0.23
N9 -2.37 3.86 0.39
H10 1.58 1.20 -0.27
H11 2.33 -0.02 -1.31
H12 2.34 -0.21 0.45
H13 -0.13 -0.29 -1.33
H14 1.27 -2.54 0.19
H15 1.30 -2.31 -1.56
H16 -0.22 -2.70 -0.75
H17 0.16 -0.75 1.67
H18 -1.31 -1.05 0.73
H19 -2.43 0.91 -0.58

CC(=O)O/C=C/[C@H](O)C(F)(F)F:

Angles: C1–C2–O3 126°, C1–C2–O4 110°, O3–C2–O4 123°, C2–O4–C5 117°, O4–C5–C6 119°, C5–C6–C7 121°, C6–C7–O8 109°, C6–C7–C9 111°, O8–C7–C9 109°, C7–C9–F10 110°, C7–C9–F11 112°, C7–C9–F12 111°, F10–C9–F11 107°, F10–C9–F12 108°, F11–C9–F12 109°

atom x y z
C1 3.42 1.25 -1.54
C2 2.09 0.58 -1.67
O3 1.67 0.01 -2.64
O4 1.39 0.69 -0.50
C5 0.13 0.13 -0.47
C6 -0.59 0.21 0.64
C7 -1.95 -0.38 0.71
O8 -2.86 0.63 1.08
C9 -2.01 -1.52 1.73
F10 -3.28 -1.94 1.87
F11 -1.58 -1.15 2.93
F12 -1.28 -2.56 1.32
H13 3.97 0.82 -0.71
H14 3.27 2.31 -1.33
H15 3.97 1.13 -2.46
H16 -0.18 -0.35 -1.38
H17 -0.22 0.71 1.52
H18 -2.22 -0.83 -0.25
H19 -3.74 0.25 1.15

CC(=C=O)OC(F)(F)F:

Angles: C1–C2–C3 124°, C1–C2–O5 119°, C3–C2–O5 117°, C2–C3–O4 178°, C2–O5–C6 115°, O5–C6–F7 108°, O5–C6–F8 113°, O5–C6–F9 112°, F7–C6–F8 109°, F7–C6–F9 108°, F8–C6–F9 107°

atom x y z
C1 1.44 0.67 0.46
C2 0.25 0.45 -0.40
C3 -0.43 1.41 -0.99
O4 -1.02 2.28 -1.49
O5 -0.12 -0.87 -0.71
C6 -1.09 -1.39 0.07
F7 -1.26 -2.65 -0.28
F8 -2.25 -0.75 -0.06
F9 -0.76 -1.36 1.37
H10 2.31 0.17 0.04
H11 1.66 1.74 0.52
H12 1.28 0.30 1.47

O=C(S)COc1ccccc1:

Angles: O1–C2–S3 125°, O1–C2–C4 122°, S3–C2–C4 113°, C2–C4–O5 114°, C4–O5–C6 117°, O5–C6–C7 115°, O5–C6–C11 125°, C7–C6–C11 121°, C6–C7–C8 120°, C7–C8–C9 120°, C8–C9–C10 120°, C9–C10–C11 121°, C6–C11–C10 119°

atom x y z
O1 -2.89 -0.39 2.08
C2 -1.72 -0.60 1.97
S3 -1.00 -2.20 1.72
C4 -0.68 0.51 2.09
O5 0.56 0.19 1.51
C6 0.64 0.26 0.14
C7 1.90 0.00 -0.38
C8 2.10 0.03 -1.76
C9 1.03 0.32 -2.61
C10 -0.22 0.58 -2.08
C11 -0.43 0.55 -0.70
H12 -2.20 -2.80 1.75
H13 -0.49 0.65 3.16
H14 -1.11 1.43 1.69
H15 2.72 -0.23 0.29
H16 3.08 -0.17 -2.16
H17 1.19 0.34 -3.68
H18 -1.05 0.80 -2.73
H19 -1.42 0.73 -0.31

S/C=C/c1cccc(C2CCC2)c1:

Angles: S1–C2–C3 127°, C2–C3–C4 126°, C3–C4–C5 123°, C3–C4–C13 119°, C5–C4–C13 118°, C4–C5–C6 120°, C5–C6–C7 121°, C6–C7–C8 120°, C7–C8–C9 121°, C7–C8–C13 119°, C9–C8–C13 121°, C8–C9–C10 120°, C8–C9–C12 120°, C10–C9–C12 88°, C9–C10–C11 88°, C10–C11–C12 88°, C9–C12–C11 88°, C4–C13–C8 122°

atom x y z
S1 -3.66 4.13 1.12
C2 -2.97 2.54 1.32
C3 -2.00 1.98 0.58
C4 -1.44 0.64 0.77
C5 -1.99 -0.30 1.66
C6 -1.41 -1.54 1.80
C7 -0.27 -1.88 1.07
C8 0.29 -0.97 0.18
C9 1.52 -1.33 -0.61
C10 1.55 -1.10 -2.14
C11 3.05 -0.73 -2.00
C12 2.78 -0.44 -0.51
C13 -0.31 0.28 0.04
H14 -2.93 4.49 0.05
H15 -3.41 2.01 2.16
H16 -1.57 2.56 -0.23
H17 -2.88 -0.06 2.22
H18 -1.84 -2.26 2.48
H19 0.18 -2.86 1.19
H20 1.79 -2.36 -0.39
H21 0.95 -0.23 -2.42
H22 1.28 -1.94 -2.78
H23 3.68 -1.60 -2.13
H24 3.43 0.08 -2.62
H25 3.54 -0.72 0.22
H26 2.50 0.61 -0.36
H27 0.12 1.00 -0.64